Calculated proton affinities (gas phase, 298.15 K, ±0.02 eV):

CC(=O)OCC=C=O:

ion formed: atom, proton affinity (eV)
- CC(=[OH+])OCC=C=O: O, 8.576

CC(C)(C)C(=C=O)Cc1ccc(N)cc1:

- CC(C)(C)C(=C=O)Cc1ccc([NH3+])cc1: N, 9.218

CC(C)(C)CC(=C=O)c1ccc(F)cc1:

- CC(C)(C)CC(=C=[OH+])c1ccc(F)cc1: O, 7.464

CC(C)(C)CC=C=O:

- CC(C)(C)CC=C=[OH+]: O, 7.281

CC(C)=C=O:

- CC(C)=C=[OH+]: O, 7.406

CC(C)CC(=C=O)S(C)=O:

- CC(C)CC(=C=O)S(C)=[OH+]: O, 9.176
- CC(C)CC(=C=[OH+])S(C)=O: O, 7.292

CC(C)CC(Cl)=C=O:

- CC(C)CC(Cl)=C=[OH+]: O, 7.052

CC(C)CC=C=O:

- CC(C)CC=C=[OH+]: O, 7.248

CC(F)=C=O:

- CC(F)=C=[OH+]: O, 6.845

CC(N)=C=O:

- CC([NH3+])=C=O: N, 8.907
- CC(N)=C=[OH+]: O, 7.624

CC(O)=C=O:

- CC([OH2+])=C=O: O, 7.460
- CC(O)=C=[OH+]: O, 7.357

CCC(=C=O)CB(O)O:

- CCC(=C=O)CB(O)[OH2+]: O, 8.037
- CCC(=C=[OH+])CB(O)O: O, 7.799